Geometry, calculated (gas phase, Å, at the energy minimum)

CN(C)[C@H]1C(=O)NC(=O)[C@H]1CO, C7H12N2O3

24
C7H12N2O3
H -1.1666 2.3725 1.1883
H -1.8518 -0.8082 -1.1793
C 0.1580 0.6629 -0.5033
H -0.1448 1.4110 -1.2323
H -1.5768 -0.5219 2.1271
H 0.9805 -0.3188 -2.2233
C 0.7091 -0.5949 -1.2016
H 0.2034 -2.5433 -1.9371
H -0.0962 0.4369 2.2928
N -1.0000 0.4126 0.3590
H -2.6437 1.3860 1.1861
H -2.0536 2.0886 -0.3241
H -0.0657 -1.1275 1.4558
O 2.6846 -1.8924 -0.5625
C -0.6564 -0.2300 1.6254
H -0.3586 -2.2521 -0.3003
C 2.0145 -0.8948 -0.4916
C 1.3594 1.2036 0.2828
O -1.4754 -1.4142 -1.8314
C -0.2323 -1.7927 -1.2830
C -1.7492 1.6408 0.6204
H 3.1919 0.2985 0.7925
N 2.3333 0.2230 0.2702
O 1.4363 2.2544 0.8694

Rotational constants (GHz): 1.112, 1.006, 0.633

CN(C)[C@H]1C(=O)NC(=O)[C@@H]1Cl, C6H9ClN2O2

20
C6H9ClN2O2
Cl 1.0650 2.0108 -2.4014
H 1.3699 -0.2404 1.3764
C -0.5629 -2.2248 -0.5078
H -0.2178 -0.9139 1.8080
H 1.1540 -1.9827 1.4733
O -2.3309 0.3306 0.2933
H -1.5155 -2.1228 0.0223
H -0.7611 -2.2781 -1.5767
H -1.2416 2.5140 1.2596
H -0.0845 -3.1527 -0.1992
C 0.6717 -1.0534 1.1783
H 1.9504 0.7973 -0.6015
C -0.1278 0.1363 -0.7846
O 1.2204 3.1748 0.6162
H -0.5163 -0.0509 -1.7827
C 0.5642 2.2540 0.2134
N -0.7252 1.9447 0.6071
C -1.2356 0.7760 0.0664
C 0.9683 1.2046 -0.8186
N 0.3553 -1.1233 -0.2417

Rotational constants (GHz): 1.338, 0.770, 0.662